Conformers, computed (isolated molecules, atoms numbered as in the SMILES, hydrogens last, ±0.4 kJ/mol):

c1ccc(SCc2ccnc3ccccc23)cc1:

| conformer | shape | relative energy (kJ/mol) |
| --- | --- | --- |
| 1 | C3-C4-S5-C6 94°; C4-S5-C6-C7 -56°; S5-C6-C7-C8 103° | 0.00 |
| 2 | C3-C4-S5-C6 90°; C4-S5-C6-C7 64°; S5-C6-C7-C8 82° | 1.89 |

O=S(=O)(Nc1ccncc1)[C@@H]1CNCc2ncoc21:

| conformer | shape | relative energy (kJ/mol) |
| --- | --- | --- |
| 1 | O1-S2-N4-C5 42°; S2-N4-C5-C6 163°; O1-S2-C11-C12 50°; hydrogen bond N13-H···O1 2.28 Å | 0.00 |
| 2 | O1-S2-N4-C5 174°; S2-N4-C5-C6 37°; O1-S2-C11-C12 64° | 0.63 |
| 3 | O1-S2-N4-C5 56°; S2-N4-C5-C6 -27°; O1-S2-C11-C12 174°; hydrogen bond N13-H···O3 2.29 Å | 6.49 |
| 4 | O1-S2-N4-C5 50°; S2-N4-C5-C6 -56°; O1-S2-C11-C12 -32° | 11.92 |

N=C(CC(F)(F)F)OCC(=O)O:

| conformer | shape | relative energy (kJ/mol) |
| --- | --- | --- |
| 1 | N1-C2-C3-C4 65°; C2-C3-C4-F5 56°; N1-C2-O8-C9 4°; C2-O8-C9-C10 73°; O8-C9-C10-O11 9° | 0.00 |
| 2 | N1-C2-C3-C4 90°; C2-C3-C4-F5 62°; N1-C2-O8-C9 -5°; C2-O8-C9-C10 -72°; O8-C9-C10-O11 -10° | 3.20 |
| 3 | N1-C2-C3-C4 77°; C2-C3-C4-F5 56°; N1-C2-O8-C9 -1°; C2-O8-C9-C10 71°; O8-C9-C10-O11 -167° | 4.21 |
| 4 | N1-C2-C3-C4 -71°; C2-C3-C4-F5 -58°; N1-C2-O8-C9 1°; C2-O8-C9-C10 71°; O8-C9-C10-O11 -166° | 4.59 |
| 5 | N1-C2-C3-C4 83°; C2-C3-C4-F5 -63°; N1-C2-O8-C9 -12°; C2-O8-C9-C10 84°; O8-C9-C10-O11 119°; hydrogen bond O12-H···N1 1.81 Å | 5.75 |

N[C@@H]1CC[C@@H]2[C@@H]1OCC[C@@H]2C(=O)Oc1nnsn1:

| conformer | shape | relative energy (kJ/mol) |
| --- | --- | --- |
| 1 | H19-N1-C2-C3 169°; C9-C10-C11-O12 -38°; C10-C11-O13-C14 177°; C11-O13-C14-N15 90°; C4 on C5 equatorial; C2 on C6 equatorial; C11 on C10 axial | 0.00 |
| 2 | H19-N1-C2-C3 -73°; C9-C10-C11-O12 -100°; C10-C11-O13-C14 -171°; C11-O13-C14-N15 79°; C4 on C5 equatorial; C2 on C6 equatorial; C11 on C10 axial | 0.78 |
| 3 | H19-N1-C2-C3 170°; C9-C10-C11-O12 -32°; C10-C11-O13-C14 176°; C11-O13-C14-N15 94°; C4 on C5 equatorial; C2 on C6 equatorial; C11 on C10 axial | 3.81 |
| 4 | H19-N1-C2-C3 -72°; C9-C10-C11-O12 141°; C10-C11-O13-C14 -173°; C11-O13-C14-N15 85°; C4 on C5 equatorial; C2 on C6 equatorial; C11 on C10 axial | 5.72 |

N[C@@H]1CC[C@@H]2[C@H]1OCC[C@@H]2C(=O)Oc1nnsn1:

| conformer | shape | relative energy (kJ/mol) |
| --- | --- | --- |
| 1 | H19-N1-C2-C3 -175°; C9-C10-C11-O12 -9°; C10-C11-O13-C14 173°; C11-O13-C14-N15 -83°; C4 on C5 axial; C2 on C6 equatorial; C11 on C10 equatorial | 0.00 |
| 2 | H19-N1-C2-C3 -76°; C9-C10-C11-O12 -8°; C10-C11-O13-C14 180°; C11-O13-C14-N15 86°; C4 on C5 axial; C2 on C6 equatorial; C11 on C10 equatorial | 6.21 |
| 3 | H19-N1-C2-C3 -59°; C9-C10-C11-O12 157°; C10-C11-O13-C14 -178°; C11-O13-C14-N15 -87°; C4 on C5 axial; C2 on C6 equatorial; C11 on C10 equatorial | 6.39 |
| 4 | H19-N1-C2-C3 -77°; C9-C10-C11-O12 -139°; C10-C11-O13-C14 -177°; C11-O13-C14-N15 80°; C4 on C5 axial; C2 on C6 equatorial; C11 on C10 equatorial | 9.96 |
| 5 | H19-N1-C2-C3 51°; C9-C10-C11-O12 -149°; C10-C11-O13-C14 177°; C11-O13-C14-N15 -93°; C4 on C5 axial; C2 on C6 equatorial; C11 on C10 equatorial | 10.08 |

O[C@H]1CC[C@@H](c2ccncc2)CC1:

| conformer | shape | relative energy (kJ/mol) |
| --- | --- | --- |
| 1 | H14-O1-C2-C3 61°; C4-C5-C6-C7 64°; O1 on C2 axial; C6 on C5 equatorial | 0.00 |
| 2 | H14-O1-C2-C3 57°; C4-C5-C6-C7 67°; O1 on C2 equatorial; C6 on C5 axial | 15.26 |
| 3 | H14-O1-C2-C3 -62°; C4-C5-C6-C7 64°; O1 on C2 equatorial; C6 on C5 axial | 17.38 |
| 4 | H14-O1-C2-C3 65°; C4-C5-C6-C7 65° | 26.77 |
| 5 | H14-O1-C2-C3 -177°; C4-C5-C6-C7 69° | 27.61 |